# Heats of reaction (computed, gas phase, 298.15 K, from a machine-learned potential, ±4 kJ/mol)

| reaction | reaction enthalpy (kJ/mol) | ΔG (kJ/mol) |
| --- | --- | --- |
| NNc1oc(C(F)(F)F)c(NN)c1OCCO + chlorine, ClCl ⇌ NNc1oc(C(F)(F)F)c(NN)c1OCC(O)Cl + hydrogen chloride, Cl | -129 | -130 |